## Reaction energies, computed (isolated molecules, 298.15 K, ±0.9 kcal/mol)

reaction: type | heat of reaction (kcal/mol)
CC(=O)Nc1ccc2ccc(F)nc2c1 + C -> CC + O=CNc1ccc2ccc(F)nc2c1: exchange of groups with methane | 8.8
CC(=O)Nc1ccc2ccc(F)nc2c1 + O[N+](=O)[O-] -> CC(=O)Nc1ccc2c([N+](=O)[O-])cc(F)nc2c1 + O: nitration of the aromatic ring with nitric acid | -23.7
CC(=O)Nc1ccc2ccc(F)nc2c1 + ClCl -> CC(=O)Nc1cc(Cl)c2ccc(F)nc2c1 + Cl: chlorination of the aromatic ring | -28.7
CC(=O)Nc1ccc2ccc(F)nc2c1 + ClCl -> O=C(CCl)Nc1ccc2ccc(F)nc2c1 + Cl: chlorination of a saturated carbon | -26.7
CC(=O)Nc1ccc2ccc(F)nc2c1 + O -> CC(=O)O + Nc1ccc2ccc(F)nc2c1: hydrolysis of the C(=O)-N bond | 0.6
CC(=O)Nc1ccc2ccc(F)nc2c1 + ClCl -> CC(=O)Nc1ccc2ccc(F)nc2c1Cl + Cl: chlorination of the aromatic ring | -28.5
CC(=O)Nc1ccc2ccc(F)nc2c1 + O[N+](=O)[O-] -> CC(=O)Nc1ccc2cc([N+](=O)[O-])c(F)nc2c1 + O: nitration of the aromatic ring with nitric acid | -22.2
CC(=O)Nc1ccc2ccc(N)cc2n1 + O -> CC(=O)O + Nc1ccc2ccc(N)nc2c1: hydrolysis of the C(=O)-N bond | 1.0
CC(=O)Nc1ccc2ccc(N)cc2n1 + O[N+](=O)[O-] -> CC(=O)Nc1cc([N+](=O)[O-])c2ccc(N)cc2n1 + O: nitration of the aromatic ring with nitric acid | -25.5
CC(=O)Nc1ccc2ccc(N)cc2n1 + ClCl -> Nc1ccc2ccc(NC(=O)CCl)nc2c1 + Cl: chlorination of a saturated carbon | -26.4
CC(=O)Nc1ccc2ccc(N)cc2n1 + O[N+](=O)[O-] -> CC(=O)Nc1nc2cc(N)ccc2cc1[N+](=O)[O-] + O: nitration of the aromatic ring with nitric acid | -25.2
CC(=O)Nc1ccc2ccc(N)cc2n1 + ClCl -> CC(=O)Nc1ccc2cc(Cl)c(N)cc2n1 + Cl: chlorination of the aromatic ring | -29.9
CC(=O)Nc1ccc2ccc(N)cc2n1 + ClCl -> CC(=O)Nc1ccc2ccc(N)c(Cl)c2n1 + Cl: chlorination of the aromatic ring | -29.5
CC(=O)Nc1ccc2ccc(N)cc2n1 + C -> CC + Nc1ccc2ccc(NC=O)nc2c1: exchange of groups with methane | 8.8
CC(=O)Nc1ccc2ccc(N)nc2c1 + ClCl -> CC(=O)Nc1cc2nc(N)ccc2cc1Cl + Cl: chlorination of the aromatic ring | -29.6
CC(=O)Nc1ccc2ccc(N)nc2c1 + C -> CC + Nc1ccc2ccc(NC=O)cc2n1: exchange of groups with methane | 8.6
CC(=O)Nc1ccc2ccc(N)nc2c1 + ClCl -> CC(=O)Nc1cc(Cl)c2ccc(N)nc2c1 + Cl: chlorination of the aromatic ring | -29.3
CC(=O)Nc1ccc2ccc(N)nc2c1 + ClCl -> Nc1ccc2ccc(NC(=O)CCl)cc2n1 + Cl: chlorination of a saturated carbon | -27.0
CC(=O)Nc1ccc2ccc(N)nc2c1 + O -> CC(=O)O + Nc1ccc2ccc(N)nc2c1: hydrolysis of the C(=O)-N bond | 1.0
CC(=O)Nc1ccc2ccc(N)nc2c1 + O[N+](=O)[O-] -> CC(=O)Nc1cc([N+](=O)[O-])c2ccc(N)nc2c1 + O: nitration of the aromatic ring with nitric acid | -27.1
CC(=O)Nc1ccc2ccc(N)nc2c1 + O[N+](=O)[O-] -> CC(=O)Nc1ccc2c([N+](=O)[O-])cc(N)nc2c1 + O: nitration of the aromatic ring with nitric acid | -25.6
CC(=O)Nc1ccc2ccc(OC(C)=O)cc2n1 + ClCl -> CC(=O)Oc1ccc2ccc(NC(=O)CCl)nc2c1 + Cl: chlorination of a saturated carbon | -26.2
CC(=O)Nc1ccc2ccc(OC(C)=O)cc2n1 + O[N+](=O)[O-] -> CC(=O)Nc1ccc2ccc(OC(C)=O)c([N+](=O)[O-])c2n1 + O: nitration of the aromatic ring with nitric acid | -23.5
CC(=O)Nc1ccc2ccc(OC(C)=O)cc2n1 + O -> CC(=O)O + CC(=O)Oc1ccc2ccc(N)nc2c1: hydrolysis of the C(=O)-N bond | 0.8
CC(=O)Nc1ccc2ccc(OC(C)=O)cc2n1 + ClCl -> CC(=O)Nc1nc2cc(OC(C)=O)ccc2cc1Cl + Cl: chlorination of the aromatic ring | -25.6
CC(=O)Nc1ccc2ccc(OC(C)=O)cc2n1 + ClCl -> CC(=O)Nc1ccc2ccc(OC(=O)CCl)cc2n1 + Cl: chlorination of a saturated carbon | -22.7
CC(=O)Nc1ccc2ccc(OC(C)=O)cc2n1 + O -> CC(=O)Nc1ccc2ccc(O)cc2n1 + CC(=O)O: hydrolysis of the C(=O)-O bond | -2.9
CC(=O)Nc1ccc2ccc(OC(C)=O)cc2n1 + O[N+](=O)[O-] -> CC(=O)Nc1cc([N+](=O)[O-])c2ccc(OC(C)=O)cc2n1 + O: nitration of the aromatic ring with nitric acid | -24.6
CC(=O)Nc1ccc2ccc(OC(C)=O)cc2n1 + C -> CC + CC(=O)Nc1ccc2ccc(OC=O)cc2n1: exchange of groups with methane | 10.2